Reaction thermochemistry, calculated (gas phase, 298.15 K, from a machine-learned potential, ±0.03 eV)

reaction                                                                             type                                                 ΔH (eV)  ΔG (eV)
COc1nc(SC)co1 + chlorine, ClCl → CSc1coc(OCCl)n1 + hydrogen chloride, Cl             chlorination of a saturated carbon                   -1.213   -1.180
COc1nc(SC)co1 + chlorine, ClCl → COc1nc(SCCl)co1 + hydrogen chloride, Cl             chlorination of a saturated carbon                   -1.178   -1.136
CSc1coc(Br)n1 + chlorine, ClCl → CSc1nc(Br)oc1Cl + hydrogen chloride, Cl             chlorination of the aromatic ring                    -1.095   -1.077
CSc1coc(Br)n1 + hydrogen peroxide, OO → CS(=O)c1coc(Br)n1 + water, O                 oxidation of the sulfur atom with hydrogen peroxide  -2.147   -2.079
CSc1coc(C=O)n1 + hydrogen cyanide, C#N → CSc1coc(C(O)C#N)n1                          addition of hydrogen cyanide to the carbonyl group   -0.518   -0.061
CSc1coc(C=O)n1 + nitric acid, O[N+](=O)[O-] → CSc1nc(C=O)oc1[N+](=O)[O-] + water, O  nitration of the aromatic ring with nitric acid      -0.989   -0.930